Bonds broken and formed, computed (gas phase, 298.15 K, bond dissociation enthalpies in kcal/mol, ±0.4 kcal/mol):

FC(F)C1CC1 + Cl → FC(Cl)C1CC1 + F; broken C-F in FC(F)C1CC1 119.5, Cl-H in Cl 103.0; formed C-Cl in FC(Cl)C1CC1 84.1, F-H in F 136.3; ΔH 222.5 - 220.4 = 2.1 kcal/mol

FC(F)C1CC1CCl + CCl → C + FC(F)C1(Cl)CC1CCl; broken H-C in FC(F)C1CC1CCl 109.8, C-Cl in CCl 83.6; formed H-C in C 104.7, C-Cl in FC(F)C1(Cl)CC1CCl 90.5; ΔH 193.4 - 195.2 = -1.8 kcal/mol

N#CC1CC1 + BrBr → N#CC1CC1Br + Br; broken C-H in N#CC1CC1 109.7, Br-Br in BrBr 46.0; formed C-Br in N#CC1CC1Br 76.3, H-Br in Br 87.2; ΔH 155.7 - 163.5 = -7.8 kcal/mol

N#CC1CC1CO + Cl → N#CC1CC1C(O)Cl + [H][H]; broken C-H in N#CC1CC1CO 93.5, Cl-H in Cl 103.0; formed C-Cl in N#CC1CC1C(O)Cl 81.1, H-H in [H][H] 104.1; ΔH 196.5 - 185.2 = 11.3 kcal/mol